**Calculated electron affinities of radicals (isolated molecules, 298.15 K, ±0.03 eV)**

radical,anion,electron affinity (eV)
[O]c1occ(Cl)c1Cl,[O-]c1occ(Cl)c1Cl,2.364
O=C([N]c1ccccc1Cl)c1nnc([N+](=O)[O-])[nH]1,O=C([N-]c1ccccc1Cl)c1nnc([N+](=O)[O-])[nH]1,3.775
O=C(Nc1ccccc1Cl)C1=NN=C([N+](=O)[O-])[N]1,O=C(Nc1ccccc1Cl)c1nnc([N+](=O)[O-])[n-]1,4.982